## Calculated tautomers (isolated molecules, 298.15 K, ±0.3 to 0.7 kcal/mol)

tautomer A: tautomer B; ΔH (A to B) (kcal/mol); ΔG (A to B) (kcal/mol); B at equilibrium (%)
CC(=O)OC(NC(=O)c1ccccc1)C(N)=O: CC(=O)OC(NC(=O)c1ccccc1)=C(N)O; 24.1; 24.3; <1
CC(=O)OC(NC(=O)c1ccccc1)C(N)=O: C=C(O)OC(NC(=O)c1ccccc1)C(N)=O; 29.5; 29.7; <1
CC(=O)OC(NC(=O)c1ccccc1)C(N)=O: C=C(O)OC(NC(=O)c1ccccc1)=C(N)O; 49.2; 50.5; <1
CC(=O)OC(NC(=O)c1ccccc1)C(N)=O: C=C(O)OC(NC(=O)c1ccccc1)C(=N)O; 40.6; 41.9; <1
CS(=O)CC=N: CS(=O)C=CN; -2.7; -1.9; 96
C[Si](C)(C)C(=CC(N)=O)C1CC1: C[Si](C)(C)C(=CC(=N)O)C1CC1; 13.3; 14.0; <1